Tautomeric equilibria, computed (isolated molecules, 298.15 K, ±1.2 kJ/mol)

{"tautomer_a": "CC(N)CC=O", "tautomer_b": "CC(N)C=CO", "delta_h_a_to_b_kj_per_mol": 23, "delta_g_a_to_b_kj_per_mol": 26}
{"tautomer_a": "CC(O)CC=O", "tautomer_b": "CC(O)C=CO", "delta_h_a_to_b_kj_per_mol": 35, "delta_g_a_to_b_kj_per_mol": 36}
{"tautomer_a": "CC(S)CC=O", "tautomer_b": "CC(S)C=CO", "delta_h_a_to_b_kj_per_mol": 37, "delta_g_a_to_b_kj_per_mol": 36}